Effects of one substituent, calculated (gas phase, 298.15 K, from a machine-learned potential, ±0.5 kcal/mol):

Bond dissociation enthalpy:

substituent     molecule                      product                               bond dissociation enthalpy (kcal/mol)
isopropyl       CC(C)c1nccc(C(=O)O)n1         CC(C)c1nc[c]c(C(=O)O)n1 + [H]         117.2
tert-butyl      CC(C)(C)c1nccc(C(=O)O)n1      CC(C)(C)c1nc[c]c(C(=O)O)n1 + [H]      117.2
benzyl          O=C(O)c1ccnc(Cc2ccccc2)n1     O=C(O)c1[c]cnc(Cc2ccccc2)n1 + [H]     117.3
methylsulfonyl  CS(=O)(=O)c1nccc(C(=O)O)n1    CS(=O)(=O)c1nc[c]c(C(=O)O)n1 + [H]    117.7
bromo           O=C(O)c1ccnc(Br)n1            O=C(O)c1[c]cnc(Br)n1 + [H]            117.9
acetoxy         CC(=O)Oc1nccc(C(=O)O)n1       CC(=O)Oc1nc[c]c(C(=O)O)n1 + [H]       118.1
amino           Nc1nccc(C(=O)O)n1             Nc1nc[c]c(C(=O)O)n1 + [H]             118.3
nitro           O=C(O)c1ccnc([N+](=O)[O-])n1  O=C(O)c1[c]cnc([N+](=O)[O-])n1 + [H]  118.3

Deprotonation enthalpy:

substituent     molecule             product                 deprotonation enthalpy (kcal/mol)
2-hydroxyethyl  C=CC(CO)CCCO         C=CC(C[O-])CCCO         354.5
methylsulfonyl  C=CC(CO)CS(C)(=O)=O  C=CC(C[O-])CS(C)(=O)=O  355.8
methoxy         C=CC(CO)COC          C=CC(C[O-])COC          371.9
allyl           C=CCCC(C=C)CO        C=CCCC(C=C)C[O-]        371.9
methyl          C=CC(CC)CO           C=CC(CC)C[O-]           373.6
H               C=CC(C)CO            C=CC(C)C[O-]            374.2

Hydration of the carbonyl group with O:

substituent     molecule                  product                     reaction enthalpy (kcal/mol)
carbamoyl       Cc1ccc(CC(=O)CC(N)=O)cc1  Cc1ccc(CC(O)(O)CC(N)=O)cc1  -8.9
difluoromethyl  Cc1ccc(CC(=O)CC(F)F)cc1   Cc1ccc(CC(O)(O)CC(F)F)cc1   -8.3
cyano           Cc1ccc(CC(=O)CC#N)cc1     Cc1ccc(CC(O)(O)CC#N)cc1     -8.1
H               CC(=O)Cc1ccc(C)cc1        Cc1ccc(CC(C)(O)O)cc1        -6.9
cyclobutyl      Cc1ccc(CC(=O)CC2CCC2)cc1  Cc1ccc(CC(O)(O)CC2CCC2)cc1  -5.7
silyl           Cc1ccc(CC(=O)C[SiH3])cc1  Cc1ccc(CC(O)(O)C[SiH3])cc1  -4.9